Geometry (calculated, gas phase, Å, at the energy minimum)

**C#CN(N)c1nn[nH]c1C(C)C, C7H11N5**

Rotational constants (GHz): 1.189, 0.898, 0.572

23
C#CN(N)c1nn[nH]c1C(C)C C7H11N5
C -0.1269 -0.9563 -0.8049
C -0.0078 -0.4795 0.6080
C 0.4492 0.6830 1.1931
N -0.1834 -0.5629 2.8436
H -2.2737 -1.2597 -0.7861
C 0.1273 2.5943 -1.6699
C 0.5298 2.2460 -0.5877
H -0.2215 2.9150 -2.6185
H -1.5904 -1.0262 -2.3970
C -1.5300 -0.7026 -1.3581
N -0.3959 -1.1996 1.6914
H 0.7996 2.9659 2.2060
N 1.0032 1.8266 0.6009
H 1.2445 -2.6239 -0.5260
H -0.7768 -2.1291 1.7140
N 1.4754 2.8524 1.4563
H 2.3218 2.5032 1.8890
H -1.7801 0.3551 -1.3090
N 0.3322 0.6000 2.5398
C 0.2505 -2.4312 -0.9265
H 0.2345 -2.7353 -1.9717
H 0.5810 -0.3677 -1.3890
H -0.4625 -3.0675 -0.3977

**C#CN(NC(=O)O)[C@]1(C)C[C@H](NS(=O)(=O)[C@@H]2NCCCCO2)CO1, C13H22N4O6S**

Rotational constants (GHz): 0.550, 0.105, 0.099

46
C#CN(NC(=O)O)[C@]1(C)C[C@H](NS(=O)(=O)[C@@H]2NCCCCO2)CO1 C13H22N4O6S
C -0.4558 1.4274 -0.0442
C 1.9258 1.5164 2.1977
C 2.2155 0.3600 2.3910
H -3.2477 -2.3293 -0.5973
C 0.0009 -3.9028 -1.3448
C -0.1522 4.5058 2.0229
C -0.6585 2.0906 1.3361
C -2.1664 -4.9696 -2.1754
H -1.5977 -1.0930 -1.9041
H -0.3743 -4.5859 -3.3179
H -0.3985 4.3059 3.0640
N 0.0032 0.0442 -0.0356
H -3.9417 -3.7674 -2.1368
H -0.3199 -4.0526 -0.3163
H -1.0405 4.8542 1.5021
H 0.6067 5.2829 1.9729
C -0.6500 -4.8831 -2.3036
N 2.6332 3.7214 2.0019
O -2.2629 -0.5792 0.8078
O 3.6099 2.8687 0.1048
H -1.3888 1.4556 -0.6003
O -0.2661 -2.5531 -1.7647
S -1.0206 -1.1545 0.3736
H 0.9096 -0.0941 0.3955
C 0.6072 2.3123 -0.7123
H 5.2966 4.3120 0.6871
C -2.8641 -3.6160 -2.1828
H 1.0841 -3.9923 -1.3890
H -0.2172 -5.8711 -2.1316
O -0.2927 -2.0726 1.1939
H -2.4246 -5.4652 -1.2378
C 3.6254 3.5903 1.0643
H -2.6468 -3.0758 -3.1123
H 1.5950 1.8555 -0.6320
C 0.3462 3.2429 1.3591
O 4.6387 4.4252 1.3809
C -1.3825 -1.9373 -1.2336
N 1.5895 2.8112 2.0369
O 0.5793 3.5428 -0.0001
H 2.8956 4.1176 2.8891
H -2.5630 -5.5816 -2.9882
H 0.3965 2.5294 -1.7554
H -0.5302 1.3881 2.1548
H -1.6597 2.5086 1.4071
N -2.4749 -2.8322 -1.0087
H 2.4387 -0.6603 2.5817

**C#CN(NC(=O)O)[C@]1(C)C[C@@H](NS(=O)(=O)[C@H]2NCCCCO2)CO1, C13H22N4O6S**

Rotational constants (GHz): 0.367, 0.153, 0.118

46
C#CN(NC(=O)O)[C@]1(C)C[C@@H](NS(=O)(=O)[C@H]2NCCCCO2)CO1 C13H22N4O6S
H -3.8508 0.2111 4.3013
C 0.3835 2.8998 -0.5686
H 0.0153 -2.8616 -1.4305
S -0.4418 -2.7476 0.7200
H -1.0590 3.7142 -1.3756
H 4.6350 4.0702 -3.0372
H -0.4896 -0.1913 2.5725
H -2.2592 -0.4738 4.5556
C 0.8390 -0.9953 -0.8591
H 1.8198 0.7311 -4.5409
O 0.0792 3.2708 0.5408
C -3.4039 -1.4874 3.0691
H 2.7742 -1.5091 0.0465
H -2.0083 1.6803 3.4688
H 2.5670 -0.8024 -4.0532
C 2.0023 0.4326 -2.4183
N -0.0540 -2.1311 -0.7366
O -0.7787 -4.1151 0.4910
H 0.6517 -0.3411 -0.0134
C 3.8532 3.4095 -2.7598
C -1.2376 0.3566 1.9950
H -1.4705 -2.2107 3.0806
H -0.7457 1.2067 1.5266
N 1.4594 2.0966 -0.8110
H 2.1272 2.0197 -0.0583
C -2.3806 0.8495 2.8656
O -0.3179 3.1771 -1.6777
H -2.6980 -2.1234 0.4439
H 0.4371 -0.9437 -2.9697
C 2.5037 0.2617 -3.8353
H -3.1468 1.2574 2.2026
O -1.7157 -0.4401 0.9022
C -2.9856 -0.2063 3.7819
C 0.6435 -0.2360 -2.1652
H -4.1191 -1.2694 2.2736
O 0.5500 -2.3708 1.6872
H -0.1679 0.4852 -2.1274
H 2.4827 -2.2108 -1.5625
N 1.9207 1.8594 -2.1033
C 2.3233 -1.3314 -0.9257
N -2.2789 -2.2040 2.4723
C -1.9353 -1.8106 1.1576
C 2.9649 2.6555 -2.4531
H -3.9000 -2.1538 3.7748
O 2.9204 -0.1778 -1.5013
H 3.4922 0.6996 -3.9462

**C#CN(NC(F)(F)F)c1nn[nH]n1, C4H3F3N6**

Rotational constants (GHz): 1.249, 0.644, 0.473

16
C#CN(NC(F)(F)F)c1nn[nH]n1 C4H3F3N6
H -0.5713 -1.5222 1.0125
C 1.5129 0.7045 0.8413
N 0.3218 -0.2884 -2.9328
N 0.8366 0.3899 -1.9123
N 0.3591 0.1406 0.4200
C 2.5276 1.2372 1.2042
C -1.5931 0.0644 1.7027
F -2.3402 0.4268 0.6550
N -0.5610 -1.2024 -2.6152
N -0.3782 -0.5902 1.3635
F -2.3061 -0.7744 2.4440
F -1.3442 1.1655 2.3963
H 3.4210 1.7080 1.5277
H 0.5870 -0.1106 -3.8866
N -0.6610 -1.1601 -1.3067
C 0.1890 -0.1886 -0.9136

**C#CN(N[C@H](O)N(CO)Nc1cnc(OC(F)(F)F)s1)C(C)(C)C, C12H18F3N5O3S**

Rotational constants (GHz): 0.298, 0.141, 0.111

42
C#CN(N[C@H](O)N(CO)Nc1cnc(OC(F)(F)F)s1)C(C)(C)C C12H18F3N5O3S
H -1.5385 0.8092 2.7935
H 0.0768 2.9566 -3.0450
C 0.7673 0.0198 -2.9657
N 0.1240 0.5713 -1.9004
C -1.3633 -1.1366 -1.2542
F 2.1427 -0.2373 5.6593
O -2.4213 -0.2318 -1.4705
H -2.0324 0.5157 -1.9442
H -2.6757 -0.6311 0.8695
C -0.9682 -1.0551 1.8473
H -0.5090 1.7385 0.4390
C -0.8336 0.0002 2.6918
C 0.9937 2.7674 -2.4872
H -1.2067 2.6726 -0.8982
F 3.9904 -1.0207 4.8989
O 2.2169 -1.3813 3.7430
F 3.0707 0.6710 3.9466
H 1.3591 3.7135 -2.0914
H 2.4895 2.3929 -0.2267
O -3.9745 -2.5017 -0.7077
C -2.6791 -3.0246 -0.5379
H 1.7388 -0.9939 -4.7461
N 0.3146 -0.0021 3.4732
H -3.9303 -1.7930 -1.3570
C 0.7306 1.8154 -1.3302
H 0.5988 -1.0432 -0.7854
C 2.0253 1.4802 -0.5984
N -2.0362 -1.4016 1.0280
C 1.0083 -1.0395 3.2000
C 2.8337 -0.4789 4.5593
N -1.6726 -2.0443 -0.1780
C 1.2872 -0.5322 -3.9044
H -2.7471 -3.7422 0.2727
H 2.7305 0.9870 -1.2687
H -1.2146 -1.7484 -2.1531
H 1.7412 2.3700 -3.1714
H 0.1274 3.3413 0.0469
C -0.2831 2.4243 -0.3741
H -2.3232 -3.5189 -1.4449
N -0.1753 -0.3919 -0.8897
H 1.8298 0.8327 0.2568
S 0.3877 -2.1294 2.0045

**C#CN(O)C(=O)c1cc(S(=O)(=O)Nc2c[nH]c(C)c2)on1, C11H10N4O5S**

Rotational constants (GHz): 0.418, 0.196, 0.155

31
C#CN(O)C(=O)c1cc(S(=O)(=O)Nc2c[nH]c(C)c2)on1 C11H10N4O5S
C 1.4314 -2.0072 1.0574
C 0.8315 0.6644 -1.4006
H -0.3354 0.9104 3.6459
N 1.7828 -0.8484 2.8899
H -0.7981 -1.7595 1.1314
H 1.0080 -3.4673 -0.3587
H -1.5285 -0.3506 3.3516
S 2.0620 -1.8931 -1.4840
H -1.8718 4.3725 -1.0515
O 1.9366 -2.7944 -2.5744
N 1.6632 -2.7284 -0.1436
O -0.4643 -1.0972 -1.8058
O 3.2426 -1.1464 -1.2324
C -3.0107 2.1106 -2.7478
H -0.3753 -0.5269 4.6708
O -0.4305 3.2140 -0.6410
C 0.7968 -0.6717 -1.6013
H 1.6785 1.2883 -1.1881
N -2.2467 2.7535 -1.8511
H 2.2519 -0.3910 3.6489
O -2.6352 4.0669 -1.5820
C -0.5365 1.0269 -1.5163
H -4.3471 1.0926 -4.2641
C 2.4120 -1.5460 1.8956
C -1.0538 2.3963 -1.3049
C -3.7280 1.5836 -3.5559
C -0.4996 -0.1674 3.6492
C 0.1717 -1.5722 1.5618
N -1.3109 -0.0073 -1.7484
H 3.4803 -1.6443 1.8403
C 0.4232 -0.8605 2.7090